Bond dissociation enthalpies (computed, gas phase, 298.15 K, some bonds left out, ±0.6 kcal/mol):

O=C(O)Cc1ncsn1:

{"bond": "C-O", "radicals_formed": "O=[C]Cc1ncsn1 + [OH]", "bond_dissociation_enthalpy_kcal_per_mol": 109.2}
{"bond": "C-C", "radicals_formed": "O=[C]O + [CH2]c1ncsn1", "bond_dissociation_enthalpy_kcal_per_mol": 81.5}
{"bond": "C-C", "radicals_formed": "[CH2]C(=O)O + [c]1ncsn1", "bond_dissociation_enthalpy_kcal_per_mol": 101.5}
{"bond": "O-H", "radicals_formed": "[O]C(=O)Cc1ncsn1 + [H]", "bond_dissociation_enthalpy_kcal_per_mol": 110.1}
{"bond": "C-H", "radicals_formed": "O=C(O)[CH]c1ncsn1 + [H]", "bond_dissociation_enthalpy_kcal_per_mol": 88.2}
{"bond": "C-H", "radicals_formed": "O=C(O)Cc1n[c]sn1 + [H]", "bond_dissociation_enthalpy_kcal_per_mol": 112.9}

O=C(O)Cn1cncn1:

{"bond": "C-O", "radicals_formed": "O=[C]Cn1cncn1 + [OH]", "bond_dissociation_enthalpy_kcal_per_mol": 109.5}
{"bond": "C-C", "radicals_formed": "O=[C]O + [CH2]n1cncn1", "bond_dissociation_enthalpy_kcal_per_mol": 83.7}
{"bond": "C-N", "radicals_formed": "[CH2]C(=O)O + C1=NC=N[N]1", "bond_dissociation_enthalpy_kcal_per_mol": 88.6}
{"bond": "O-H", "radicals_formed": "[O]C(=O)Cn1cncn1 + [H]", "bond_dissociation_enthalpy_kcal_per_mol": 111.3}
{"bond": "C-H", "radicals_formed": "O=C(O)[CH]n1cncn1 + [H]", "bond_dissociation_enthalpy_kcal_per_mol": 86.7}
{"bond": "C-H", "radicals_formed": "O=C(O)Cn1[c]ncn1 + [H]", "bond_dissociation_enthalpy_kcal_per_mol": 118.4}
{"bond": "C-H", "radicals_formed": "O=C(O)Cn1cn[c]n1 + [H]", "bond_dissociation_enthalpy_kcal_per_mol": 118.7}

O=C(O)N(C(=O)Nc1cc[nH]c1)C1CNc2sc(O)nc21:

{"bond": "C-O", "radicals_formed": "O=[C]N(C(=O)Nc1cc[nH]c1)C1CNc2sc(O)nc21 + [OH]", "bond_dissociation_enthalpy_kcal_per_mol": 106.1}
{"bond": "C-N", "radicals_formed": "O=[C]O + O=C([N]C1CNc2sc(O)nc21)Nc1cc[nH]c1", "bond_dissociation_enthalpy_kcal_per_mol": 95.3}
{"bond": "C-N", "radicals_formed": "O=C(O)[N]C1CNc2sc(O)nc21 + O=[C]Nc1cc[nH]c1", "bond_dissociation_enthalpy_kcal_per_mol": 97.6}
{"bond": "C-N", "radicals_formed": "O=[C]N(C(=O)O)C1CNc2sc(O)nc21 + [NH]c1cc[nH]c1", "bond_dissociation_enthalpy_kcal_per_mol": 82.4}
{"bond": "C-N", "radicals_formed": "O=C(O)[N]C(=O)Nc1cc[nH]c1 + Oc1nc2c(s1)NC[CH]2", "bond_dissociation_enthalpy_kcal_per_mol": 70.3}
{"bond": "C-O", "radicals_formed": "O=C(O)N(C(=O)Nc1cc[nH]c1)C1CNc2s[c]nc21 + [OH]", "bond_dissociation_enthalpy_kcal_per_mol": 112.5}
{"bond": "N-H", "radicals_formed": "O=C(O)N(C(=O)[N]c1cc[nH]c1)C1CNc2sc(O)nc21 + [H]", "bond_dissociation_enthalpy_kcal_per_mol": 87.2}
{"bond": "C-H", "radicals_formed": "O=C(O)N(C(=O)Nc1[c]c[nH]c1)C1CNc2sc(O)nc21 + [H]", "bond_dissociation_enthalpy_kcal_per_mol": 120.2}
{"bond": "C-H", "radicals_formed": "O=C(O)N(C(=O)Nc1c[c][nH]c1)C1CNc2sc(O)nc21 + [H]", "bond_dissociation_enthalpy_kcal_per_mol": 118.2}
{"bond": "N-H", "radicals_formed": "O=C(O)N(C(=O)NC1=C[N]C=C1)C1CNc2sc(O)nc21 + [H]", "bond_dissociation_enthalpy_kcal_per_mol": 89.4}
{"bond": "C-H", "radicals_formed": "O=C(O)N(C(=O)Nc1[c][nH]cc1)C1CNc2sc(O)nc21 + [H]", "bond_dissociation_enthalpy_kcal_per_mol": 118.8}
{"bond": "C-H", "radicals_formed": "O=C(O)N([C]1CNc2sc(O)nc21)C(=O)Nc1cc[nH]c1 + [H]", "bond_dissociation_enthalpy_kcal_per_mol": 84.2}
{"bond": "C-H", "radicals_formed": "O=C(O)N(C(=O)Nc1cc[nH]c1)C1[CH]Nc2sc(O)nc21 + [H]", "bond_dissociation_enthalpy_kcal_per_mol": 92.6}
{"bond": "N-H", "radicals_formed": "O=C(O)N(C(=O)Nc1cc[nH]c1)C1C[N]c2sc(O)nc21 + [H]", "bond_dissociation_enthalpy_kcal_per_mol": 74.9}
{"bond": "O-H", "radicals_formed": "[O]c1nc2c(s1)NCC2N(C(=O)O)C(=O)Nc1cc[nH]c1 + [H]", "bond_dissociation_enthalpy_kcal_per_mol": 65.3}

O=C(O)N(Cc1ccccc1)c1ncccn1:

{"bond": "C-O", "radicals_formed": "O=[C]N(Cc1ccccc1)c1ncccn1 + [OH]", "bond_dissociation_enthalpy_kcal_per_mol": 110.3}
{"bond": "C-N", "radicals_formed": "O=[C]O + c1ccc(C[N]c2ncccn2)cc1", "bond_dissociation_enthalpy_kcal_per_mol": 97.9}
{"bond": "C-N", "radicals_formed": "O=C(O)[N]c1ncccn1 + [CH2]c1ccccc1", "bond_dissociation_enthalpy_kcal_per_mol": 81.5}
{"bond": "C-C", "radicals_formed": "[CH2]N(C(=O)O)c1ncccn1 + [c]1ccccc1", "bond_dissociation_enthalpy_kcal_per_mol": 99.2}
{"bond": "C-N", "radicals_formed": "O=C(O)[N]Cc1ccccc1 + [c]1ncccn1", "bond_dissociation_enthalpy_kcal_per_mol": 112.4}
{"bond": "O-H", "radicals_formed": "[O]C(=O)N(Cc1ccccc1)c1ncccn1 + [H]", "bond_dissociation_enthalpy_kcal_per_mol": 110.5}
{"bond": "C-H", "radicals_formed": "O=C(O)N([CH]c1ccccc1)c1ncccn1 + [H]", "bond_dissociation_enthalpy_kcal_per_mol": 91.1}
{"bond": "C-H", "radicals_formed": "O=C(O)N(Cc1[c]cccc1)c1ncccn1 + [H]", "bond_dissociation_enthalpy_kcal_per_mol": 113.0}
{"bond": "C-H", "radicals_formed": "O=C(O)N(Cc1c[c]ccc1)c1ncccn1 + [H]", "bond_dissociation_enthalpy_kcal_per_mol": 112.4}
{"bond": "C-H", "radicals_formed": "O=C(O)N(Cc1cc[c]cc1)c1ncccn1 + [H]", "bond_dissociation_enthalpy_kcal_per_mol": 112.8}
{"bond": "C-H", "radicals_formed": "O=C(O)N(Cc1ccccc1)c1n[c]ccn1 + [H]", "bond_dissociation_enthalpy_kcal_per_mol": 106.8}
{"bond": "C-H", "radicals_formed": "O=C(O)N(Cc1ccccc1)c1nc[c]cn1 + [H]", "bond_dissociation_enthalpy_kcal_per_mol": 116.6}

O=C(O)N1C(CNC2CCCCCC2)CSC1F:

{"bond": "C-O", "radicals_formed": "O=[C]N1C(CNC2CCCCCC2)CSC1F + [OH]", "bond_dissociation_enthalpy_kcal_per_mol": 109.1}
{"bond": "C-N", "radicals_formed": "O=[C]O + FC1[N]C(CNC2CCCCCC2)CS1", "bond_dissociation_enthalpy_kcal_per_mol": 98.1}
{"bond": "C-C", "radicals_formed": "O=C(O)N1[CH]CSC1F + [CH2]NC1CCCCCC1", "bond_dissociation_enthalpy_kcal_per_mol": 78.3}
{"bond": "C-N", "radicals_formed": "[CH2]C1CSC(F)N1C(=O)O + [NH]C1CCCCCC1", "bond_dissociation_enthalpy_kcal_per_mol": 84.7}
{"bond": "C-N", "radicals_formed": "[NH]CC1CSC(F)N1C(=O)O + [CH]1CCCCCC1", "bond_dissociation_enthalpy_kcal_per_mol": 81.9}
{"bond": "C-F", "radicals_formed": "O=C(O)N1[CH]SCC1CNC1CCCCCC1 + [F]", "bond_dissociation_enthalpy_kcal_per_mol": 106.2}
{"bond": "O-H", "radicals_formed": "[O]C(=O)N1C(CNC2CCCCCC2)CSC1F + [H]", "bond_dissociation_enthalpy_kcal_per_mol": 110.3}
{"bond": "C-H", "radicals_formed": "O=C(O)N1[C](CNC2CCCCCC2)CSC1F + [H]", "bond_dissociation_enthalpy_kcal_per_mol": 96.5}
{"bond": "C-H", "radicals_formed": "O=C(O)N1C([CH]NC2CCCCCC2)CSC1F + [H]", "bond_dissociation_enthalpy_kcal_per_mol": 91.1}
{"bond": "N-H", "radicals_formed": "O=C(O)N1C(C[N]C2CCCCCC2)CSC1F + [H]", "bond_dissociation_enthalpy_kcal_per_mol": 93.6}
{"bond": "C-H", "radicals_formed": "O=C(O)N1C(CN[C]2CCCCCC2)CSC1F + [H]", "bond_dissociation_enthalpy_kcal_per_mol": 89.7}
{"bond": "C-H", "radicals_formed": "O=C(O)N1C(CNC2[CH]CCCCC2)CSC1F + [H]", "bond_dissociation_enthalpy_kcal_per_mol": 97.4}
{"bond": "C-H", "radicals_formed": "O=C(O)N1C(CNC2C[CH]CCCC2)CSC1F + [H]", "bond_dissociation_enthalpy_kcal_per_mol": 95.8}
{"bond": "C-H", "radicals_formed": "O=C(O)N1C(CNC2CC[CH]CCC2)CSC1F + [H]", "bond_dissociation_enthalpy_kcal_per_mol": 96.3}
{"bond": "C-H", "radicals_formed": "O=C(O)N1C(CNC2CCCCCC2)[CH]SC1F + [H]", "bond_dissociation_enthalpy_kcal_per_mol": 93.6}
{"bond": "C-H", "radicals_formed": "O=C(O)N1[C](F)SCC1CNC1CCCCCC1 + [H]", "bond_dissociation_enthalpy_kcal_per_mol": 97.7}

O=C(O)N1CCCC2COCCC21OC(F)(F)F:

{"bond": "C-O", "radicals_formed": "O=[C]N1CCCC2COCCC21OC(F)(F)F + [OH]", "bond_dissociation_enthalpy_kcal_per_mol": 104.1}
{"bond": "C-N", "radicals_formed": "O=[C]O + FC(F)(F)OC12CCOCC1CCC[N]2", "bond_dissociation_enthalpy_kcal_per_mol": 92.8}
{"bond": "C-O", "radicals_formed": "O=C(O)N1CCCC2COCC[C]21 + [O]C(F)(F)F", "bond_dissociation_enthalpy_kcal_per_mol": 93.6}
{"bond": "C-O", "radicals_formed": "[O]C12CCOCC1CCCN2C(=O)O + F[C](F)F", "bond_dissociation_enthalpy_kcal_per_mol": 101.5}
{"bond": "C-F", "radicals_formed": "O=C(O)N1CCCC2COCCC21O[C](F)F + [F]", "bond_dissociation_enthalpy_kcal_per_mol": 126.0}
{"bond": "O-H", "radicals_formed": "[O]C(=O)N1CCCC2COCCC21OC(F)(F)F + [H]", "bond_dissociation_enthalpy_kcal_per_mol": 106.8}
{"bond": "C-H", "radicals_formed": "O=C(O)N1[CH]CCC2COCCC21OC(F)(F)F + [H]", "bond_dissociation_enthalpy_kcal_per_mol": 95.4}
{"bond": "C-H", "radicals_formed": "O=C(O)N1C[CH]CC2COCCC21OC(F)(F)F + [H]", "bond_dissociation_enthalpy_kcal_per_mol": 100.0}
{"bond": "C-H", "radicals_formed": "O=C(O)N1CC[CH]C2COCCC21OC(F)(F)F + [H]", "bond_dissociation_enthalpy_kcal_per_mol": 99.9}
{"bond": "C-H", "radicals_formed": "O=C(O)N1CCC[C]2COCCC21OC(F)(F)F + [H]", "bond_dissociation_enthalpy_kcal_per_mol": 99.6}
{"bond": "C-H", "radicals_formed": "O=C(O)N1CCCC2[CH]OCCC21OC(F)(F)F + [H]", "bond_dissociation_enthalpy_kcal_per_mol": 95.9}
{"bond": "C-H", "radicals_formed": "O=C(O)N1CCCC2CO[CH]CC21OC(F)(F)F + [H]", "bond_dissociation_enthalpy_kcal_per_mol": 96.7}
{"bond": "C-H", "radicals_formed": "O=C(O)N1CCCC2COC[CH]C21OC(F)(F)F + [H]", "bond_dissociation_enthalpy_kcal_per_mol": 101.4}

O=C(O)NC(=O)c1nncc(OC(F)(F)F)n1:

{"bond": "C-O", "radicals_formed": "O=[C]NC(=O)c1nncc(OC(F)(F)F)n1 + [OH]", "bond_dissociation_enthalpy_kcal_per_mol": 113.2}
{"bond": "C-N", "radicals_formed": "O=[C]O + [NH]C(=O)c1nncc(OC(F)(F)F)n1", "bond_dissociation_enthalpy_kcal_per_mol": 110.1}
{"bond": "C-N", "radicals_formed": "[NH]C(=O)O + O=[C]c1nncc(OC(F)(F)F)n1", "bond_dissociation_enthalpy_kcal_per_mol": 106.9}
{"bond": "C-C", "radicals_formed": "O=[C]NC(=O)O + FC(F)(F)Oc1cnn[c]n1", "bond_dissociation_enthalpy_kcal_per_mol": 101.0}
{"bond": "C-O", "radicals_formed": "O=C(O)NC(=O)c1n[c]cnn1 + [O]C(F)(F)F", "bond_dissociation_enthalpy_kcal_per_mol": 107.6}
{"bond": "C-O", "radicals_formed": "[O]c1cnnc(C(=O)NC(=O)O)n1 + F[C](F)F", "bond_dissociation_enthalpy_kcal_per_mol": 87.0}
{"bond": "C-F", "radicals_formed": "O=C(O)NC(=O)c1nncc(O[C](F)F)n1 + [F]", "bond_dissociation_enthalpy_kcal_per_mol": 126.4}
{"bond": "O-H", "radicals_formed": "[O]C(=O)NC(=O)c1nncc(OC(F)(F)F)n1 + [H]", "bond_dissociation_enthalpy_kcal_per_mol": 114.4}
{"bond": "N-H", "radicals_formed": "O=C(O)[N]C(=O)c1nncc(OC(F)(F)F)n1 + [H]", "bond_dissociation_enthalpy_kcal_per_mol": 122.8}
{"bond": "C-H", "radicals_formed": "O=C(O)NC(=O)c1nn[c]c(OC(F)(F)F)n1 + [H]", "bond_dissociation_enthalpy_kcal_per_mol": 111.1}